Tautomeric equilibria (calculated, isolated molecules, 298.15 K, from a machine-learned potential, ±4 kJ/mol):

{"tautomer_a": "O=NC(NS(=O)(=O)c1cncnn1)c1cc2c[nH]sc-2cc1=S", "tautomer_b": "O=S(=O)(NC(=NO)c1cc2cnsc2cc1S)c1cncnn1", "delta_h_a_to_b_kj_per_mol": -173.4, "delta_g_a_to_b_kj_per_mol": -173.0, "b_at_equilibrium": ">99"}
{"tautomer_a": "O=NC(NS(=O)(=O)c1cncnn1)C1=Cc2cnsc2CC1=S", "tautomer_b": "O=S(=O)(NC(=NO)c1cc2cnsc2cc1S)c1cncnn1", "delta_h_a_to_b_kj_per_mol": -157.8, "delta_g_a_to_b_kj_per_mol": -157.2, "b_at_equilibrium": ">99"}
{"tautomer_a": "O=NC(NS(=O)(=O)c1cncnn1)C1C=c2cnsc2=CC1=S", "tautomer_b": "O=S(=O)(NC(=NO)c1cc2cnsc2cc1S)c1cncnn1", "delta_h_a_to_b_kj_per_mol": -217.8, "delta_g_a_to_b_kj_per_mol": -216.1, "b_at_equilibrium": ">99"}
{"tautomer_a": "O=S(=O)(NC(=NO)C1C=c2cnsc2=CC1=S)c1cncnn1", "tautomer_b": "O=S(=O)(NC(=NO)c1cc2cnsc2cc1S)c1cncnn1", "delta_h_a_to_b_kj_per_mol": -149.8, "delta_g_a_to_b_kj_per_mol": -149.1, "b_at_equilibrium": ">99"}